Distorted molecules: calculated positions (Å), displacements from the relaxed shape (Å), forces (eV/Å, ±0.009) and work on the way back, half of force times distance (eV); atoms in the order of the SMILES, hydrogens last

## C(=C/c1ccncc1)/C=N/[C@H]1CO1

atom  x (Å)   y (Å)   z (Å)   dx (Å)  dy (Å)  dz (Å)  Fx (eV/Å)  Fy (eV/Å)  Fz (eV/Å)  work (eV)
C1    -1.892  0.421   -0.041  0.003   -0.013  0.006   -0.902     1.271      -1.514     0.014
C2    -1.724  -0.268  1.077   -0.018  0.008   -0.002  1.387      -0.734     0.686      0.016
C3    -0.450  -0.884  1.547   0.005   0.014   0.009   0.376      0.056      -0.349     0.000
C4    -0.511  -2.151  2.166   -0.018  -0.003  0.008   0.841      0.551      -0.059     0.009
C5    0.677   -2.747  2.597   -0.013  -0.013  0.011   -0.146     0.622      -0.716     0.007
N6    1.886   -2.186  2.455   -0.005  -0.023  -0.002  -0.306     -0.300     0.284      -0.004
C7    1.920   -0.989  1.890   -0.001  -0.033  0.002   1.042      1.684      -0.721     0.029
C8    0.840   -0.272  1.378   0.046   0.016   -0.044  -2.112     -2.757     1.431      0.102
C9    -0.884  0.653   -1.114  0.019   0.002   -0.024  -0.911     -0.521     1.950      0.033
N10   -1.204  1.420   -2.058  -0.021  0.005   0.018   0.555      0.568      -2.172     0.024
C11   -0.208  1.577   -3.118  -0.021  -0.001  -0.045  1.622      0.797      4.109      0.110
C12   0.931   2.505   -2.895  0.005   0.004   -0.018  -0.371     -0.209     0.913      0.010
O13   1.127   1.073   -2.854  -0.003  -0.005  -0.002  -0.434     0.538      -0.281     0.000
H14   -2.898  0.872   -0.247  -0.027  0.017   0.001   1.081      -0.537     0.112      0.019
H15   -2.560  -0.457  1.712   0.003   -0.020  -0.010  -0.499     0.028      0.305      0.003
H16   -1.437  -2.686  2.301   -0.004  -0.021  0.008   -0.185     0.126      -0.026     0.001
H17   0.654   -3.732  3.006   -0.020  -0.025  -0.052  0.045      -0.446     0.357      0.004
H18   2.900   -0.476  1.799   0.004   0.019   -0.002  -0.502     -0.731     0.199      0.008
H19   0.889   0.685   0.969   -0.004  -0.016  -0.033  0.443      1.283      -0.531     0.002
H20   0.068   0.159   -1.010  0.014   0.023   0.023   0.335      -0.163     -0.312     0.003
H21   -0.524  1.395   -4.065  0.041   -0.021  0.010   -1.114     -0.453     -2.484     0.031
H22   1.050   3.022   -1.902  0.034   0.034   0.011   -0.325     -0.640     -1.118     0.023
H23   1.376   3.013   -3.738  0.011   0.001   -0.016  0.083      -0.033     -0.063     -0.001

Sum of the work: 0.442 eV. Energy above the relaxed shape: 0.443 eV

## C#C[C@H]1C[C@@H]1/C=C/Oc1ccccc1

atom  x (Å)   y (Å)   z (Å)   dx (Å)  dy (Å)  dz (Å)  Fx (eV/Å)  Fy (eV/Å)  Fz (eV/Å)  work (eV)
C1    0.012   -4.672  -3.994  -0.036  -0.115  0.095   0.209      -0.416     -0.593     0.008
C2    -0.116  -3.571  -3.556  -0.003  -0.050  -0.063  -0.855     1.891      1.601      0.096
C3    -0.352  -2.392  -2.764  -0.049  -0.095  0.000   -0.553     3.650      -0.842     0.160
C4    -1.286  -2.249  -1.513  -0.017  0.015   0.089   -0.599     -7.321     -0.643     0.078
C5    0.173   -2.283  -1.371  -0.028  -0.086  -0.038  2.096      0.641      1.417      0.084
C6    0.864   -1.041  -0.887  0.002   -0.088  -0.001  4.382      -0.850     -2.319     -0.043
C7    0.353   0.013   -0.344  0.125   -0.020  -0.087  -7.769     0.299      2.820      0.611
O8    0.818   1.186   -0.070  -0.050  -0.024  -0.094  3.250      4.030      0.689      0.162
C9    0.573   1.940   1.128   0.080   0.069   -0.038  -3.585     -13.405    -0.162     0.603
C10   -0.042  1.218   2.216   0.026   -0.010  -0.047  -0.213     2.361      1.984      0.061
C11   -0.406  1.937   3.392   -0.013  -0.038  -0.001  2.502      6.006      -4.468     0.128
C12   -0.245  3.516   3.554   -0.096  0.176   0.119   5.135      -10.784    -16.360    2.169
C13   0.447   3.995   2.274   0.021   0.027   -0.058  -2.218     1.530      5.563      0.164
C14   0.812   3.131   1.231   0.066   -0.109  0.035   1.257      10.516     1.219      0.510
H15   0.202   -5.500  -4.580  0.015   -0.035  0.039   0.178      -1.197     -0.531     -0.012
H16   -0.375  -1.314  -3.251  -0.143  0.074   0.094   0.349      -2.630     0.367      0.105
H17   -1.874  -1.426  -1.493  -0.015  -0.058  -0.002  -1.227     2.545      0.300      0.065
H18   -1.923  -3.284  -1.281  -0.144  -0.097  0.089   1.840      2.877      -0.435     0.291
H19   0.787   -3.166  -1.068  0.137   -0.053  -0.095  -1.321     0.428      0.014      0.102
H20   2.024   -0.872  -1.155  0.106   -0.037  -0.060  -2.543     -0.793     0.546      0.136
H21   -0.882  0.081   -0.002  -0.063  0.086   -0.020  3.077      -1.016     -1.109     0.130
H22   -0.215  0.166   2.301   0.012   0.006   0.053   0.173      -0.419     -0.609     0.016
H23   -0.738  1.467   4.176   0.088   -0.008  -0.072  -1.954     -2.755     4.056      0.221
H24   -0.436  3.959   4.296   -0.038  0.048   -0.020  -2.782     6.439      10.276     -0.105
H25   0.617   5.157   2.270   -0.007  0.127   -0.085  -0.034     -2.547     -0.557     0.138
H26   1.180   3.677   0.450   -0.009  -0.031  0.122   1.208      0.923      -2.227     0.156

Sum of the work: 6.036 eV. Energy above the relaxed shape: 6.008 eV

## N#CCC(Cl)=C=O

atom  x (Å)   y (Å)   z (Å)   dx (Å)  dy (Å)  dz (Å)  Fx (eV/Å)  Fy (eV/Å)  Fz (eV/Å)  work (eV)
N1    2.149   -1.700  0.726   0.031   -0.003  0.038   -2.143     2.455      -0.297     0.043
C2    1.373   -0.806  0.641   0.003   0.013   -0.007  2.671      -3.001     0.354      0.017
C3    0.435   0.287   0.600   0.016   -0.011  0.003   -0.679     0.978      -0.710     0.012
C4    -0.446  0.256   -0.631  -0.027  -0.022  0.014   1.092      0.287      -0.748     0.023
Cl5   0.312   0.504   -2.203  -0.026  -0.014  -0.024  -0.214     -0.070     0.547      0.003
C6    -1.741  0.061   -0.667  -0.023  0.001   -0.037  1.614      0.037      0.604      0.030
O7    -2.861  -0.150  -0.618  0.003   -0.031  -0.010  -1.998     -0.234     -0.153     -0.001
H8    -0.200  0.246   1.468   0.023   -0.003  -0.009  -0.222     -0.053     0.454      0.005
H9    0.974   1.249   0.640   -0.005  0.017   -0.012  -0.121     -0.400     -0.051     0.003

Sum of the work: 0.133 eV. Energy above the relaxed shape: 0.132 eV

## C=CC/C(=N\O)C(N)=O

atom  x (Å)   y (Å)   z (Å)   dx (Å)  dy (Å)  dz (Å)  Fx (eV/Å)  Fy (eV/Å)  Fz (eV/Å)  work (eV)
C1    1.485   -1.093  -1.993  0.029   -0.031  0.015   -1.852     2.973      -1.231     0.082
C2    1.013   0.081   -1.473  0.011   0.005   0.018   0.439      -1.393     -0.750     0.008
C3    1.112   0.415   -0.011  0.004   -0.008  0.019   -0.202     0.517      -0.598     0.008
C4    -0.233  0.357   0.607   0.011   -0.023  -0.003  -1.956     1.514      -0.111     0.028
N5    -1.151  1.289   0.585   -0.028  -0.019  0.012   1.870      -0.601     -0.609     0.024
O6    -0.660  2.406   -0.139  0.014   -0.014  -0.001  -1.013     0.213      0.544      0.009
C7    -0.670  -0.895  1.294   -0.021  -0.015  -0.038  0.117      2.574      -0.460     0.012
N8    -1.891  -0.888  1.773   0.020   0.015   -0.034  -0.638     -2.162     1.025      0.040
O9    0.127   -1.748  1.458   -0.015  0.049   0.000   2.176      -3.057     0.412      0.091
H10   1.926   -1.803  -1.381  -0.012  0.002   0.006   0.813      -1.263     0.884      0.003
H11   1.322   -1.270  -3.072  -0.027  0.009   -0.010  0.324      -0.115     0.827      0.009
H12   0.497   0.814   -2.100  -0.006  0.011   0.022   0.234      -0.320     0.138      0.001
H13   1.710   -0.307  0.487   -0.033  -0.008  0.010   0.619      -0.564     0.386      0.006
H14   1.543   1.409   0.091   0.025   -0.016  0.001   -0.095     0.035      0.187      0.001
H15   -1.392  3.032   -0.002  0.020   0.002   0.061   0.558      -0.237     -0.235     0.002
H16   -2.208  -1.683  2.291   0.018   0.042   0.004   0.054      -0.131     0.031      0.002
H17   -2.486  -0.150  1.650   0.032   -0.034  -0.017  -1.447     2.014      -0.441     0.054

Sum of the work: 0.381 eV. Energy above the relaxed shape: 0.372 eV

## C/N=C(/CS)[N+](=O)[O-]

atom  x (Å)   y (Å)   z (Å)   dx (Å)  dy (Å)  dz (Å)  Fx (eV/Å)  Fy (eV/Å)  Fz (eV/Å)  work (eV)
C1    -0.996  2.014   0.403   0.028   0.015   0.058   0.009      0.032      -3.741     0.108
N2    -0.561  1.012   -0.659  -0.042  -0.015  -0.051  0.448      -0.637     1.920      0.054
C3    -0.085  -0.112  -0.265  -0.042  -0.029  0.021   0.573      0.820      -3.148     0.057
C4    0.488   -1.166  -1.258  0.039   -0.059  -0.002  -0.760     2.408      -0.277     0.086
S5    2.218   -1.610  -0.960  0.040   -0.034  0.007   0.241      1.997      -2.337     0.037
N6    0.105   -0.478  1.082   0.046   0.065   -0.065  -2.413     -5.689     0.373      0.253
O7    0.525   0.258   1.879   0.040   0.016   -0.094  1.452      2.341      2.419      0.066
O8    -0.286  -1.704  1.327   0.024   -0.015  -0.041  0.970      2.816      -0.534     -0.001
H9    -0.211  2.724   0.555   0.014   0.022   -0.017  0.571      0.147      0.254      -0.003
H10   -1.794  2.536   -0.117  0.037   -0.007  0.020   -0.157     0.192      0.256      0.001
H11   -1.359  1.599   1.272   0.016   0.034   -0.008  -0.540     -0.955     1.957      0.028
H12   0.416   -0.577  -2.209  0.017   0.086   0.037   0.197      -0.992     0.571      0.030
H13   -0.164  -2.018  -1.249  0.013   -0.024  -0.022  -0.062     -0.442     -0.216     -0.007
H14   1.927   -2.362  -0.014  -0.006  0.061   -0.053  -0.531     -2.038     2.505      0.127

Sum of the work: 0.835 eV. Energy above the relaxed shape: 0.826 eV

## COCSSCCC(=O)O

atom  x (Å)   y (Å)   z (Å)   dx (Å)  dy (Å)  dz (Å)  Fx (eV/Å)  Fy (eV/Å)  Fz (eV/Å)  work (eV)
C1    0.610   2.315   0.958   0.075   0.040   0.065   -3.803     -3.940     -3.878     0.347
O2    0.817   0.923   1.297   0.011   0.012   0.115   2.165      -0.458     -3.122     0.170
C3    0.001   0.192   2.213   0.132   -0.140  0.159   -11.845    26.755     -4.489     3.011
S4    -1.789  0.047   1.564   0.007   -0.010  0.188   1.196      -1.224     -0.216     0.010
S5    -1.610  -1.727  0.401   0.015   0.004   -0.011  -0.084     1.698      -1.106     -0.009
C6    -1.390  -1.176  -1.437  -0.005  0.093   -0.109  -0.688     -3.606     -1.152     0.103
C7    -0.105  -0.444  -1.761  -0.035  0.124   -0.147  1.158      -4.414     3.096      0.521
C8    1.037   -1.529  -1.453  -0.067  -0.048  -0.143  1.562      2.372      1.288      0.201
O9    1.259   -2.473  -2.167  -0.009  0.045   -0.273  -0.104     1.247      1.791      0.216
O10   1.931   -1.106  -0.272  -0.027  -0.031  0.090   -2.403     0.626      -1.701     0.054
H11   0.428   2.811   1.773   -0.108  -0.050  -0.042  0.530      3.292      4.958      0.215
H12   -0.574  2.444   0.602   -0.143  0.062   0.205   2.956      -0.532     -0.453     0.274
H13   1.387   2.625   0.257   0.060   0.001   0.018   -0.447     -0.001     0.374      0.010
H14   0.010   1.095   2.791   0.294   0.120   -0.135  -1.008     -1.245     3.098      0.432
H15   0.317   -0.529  2.256   0.047   0.101   -0.104  10.516     -23.688    2.813      1.095
H16   -2.184  -0.558  -1.857  0.047   0.107   -0.213  -0.586     -0.486     0.614      0.105
H17   -1.438  -2.359  -1.945  -0.017  -0.134  -0.093  0.083      3.490      1.235      0.292
H18   0.085   -0.227  -2.757  0.106   0.105   -0.079  -0.281     1.069      -1.724     -0.109
H19   -0.121  0.260   -0.977  -0.104  -0.105  0.080   0.749      1.757      0.122      0.126
H20   1.613   -0.192  0.180   0.002   0.094   0.091   0.335      -2.712     -1.547     0.198

Sum of the work: 7.265 eV. Energy above the relaxed shape: 6.858 eV